## Enthalpies of homolysis, computed (isolated molecules, 298.15 K, ±0.6 kcal/mol)

### CC(=O)c1cccc(CCS(C)(=O)=O)c1

bond: radicals formed | enthalpy of homolysis (kcal/mol)
- C-H: CC(=O)c1c[c]cc(CCS(C)(=O)=O)c1 + hydrogen atom, [H] | 112.8
- C-H: CC(=O)c1cc[c]c(CCS(C)(=O)=O)c1 + hydrogen atom, [H] | 112.5
- C-H: CC(=O)c1[c]ccc(CCS(C)(=O)=O)c1 + hydrogen atom, [H] | 112.3
- C-H: CC(=O)c1[c]c(CCS(C)(=O)=O)ccc1 + hydrogen atom, [H] | 112.1
- C-H: [CH2]S(=O)(=O)CCc1cccc(C(C)=O)c1 + hydrogen atom, [H] | 104.5
- C-C: CC(=O)c1c[c]ccc1 + [CH2]CS(C)(=O)=O | 103.3
- C-H: CC(=O)c1cccc(C[CH]S(C)(=O)=O)c1 + hydrogen atom, [H] | 100.3
- C-C: acetyl radical, C[C]=O + CS(=O)(=O)CCc1c[c]ccc1 | 98.1
- C-H: [CH2]C(=O)c1cccc(CCS(C)(=O)=O)c1 + hydrogen atom, [H] | 96.7
- C-H: CC(=O)c1cccc([CH]CS(C)(=O)=O)c1 + hydrogen atom, [H] | 88.7
- C-C: methyl radical, [CH3] + CS(=O)(=O)CCc1cccc([C]=O)c1 | 85.5
- C-C: [CH2]c1cccc(C(C)=O)c1 + [CH2]S(C)(=O)=O | 82.0
- C-S: [CH2]Cc1cccc(C(C)=O)c1 + C[S](=O)=O | 73.5
- C-S: CC(=O)c1cccc(CC[S](=O)=O)c1 + methyl radical, [CH3] | 72.1

### CC(=O)c1cccc(CCS)c1

- C-H: CC(=O)c1c[c]cc(CCS)c1 + hydrogen atom, [H] | 112.7
- C-H: CC(=O)c1cc[c]c(CCS)c1 + hydrogen atom, [H] | 112.6
- C-H: CC(=O)c1[c]ccc(CCS)c1 + hydrogen atom, [H] | 112.1
- C-H: CC(=O)c1[c]c(CCS)ccc1 + hydrogen atom, [H] | 111.8
- C-C: CC(=O)c1c[c]ccc1 + [CH2]CS | 102.8
- C-C: acetyl radical, C[C]=O + SCCc1c[c]ccc1 | 97.9
- C-H: [CH2]C(=O)c1cccc(CCS)c1 + hydrogen atom, [H] | 96.7
- C-H: CC(=O)c1cccc(C[CH]S)c1 + hydrogen atom, [H] | 94.1
- C-H: CC(=O)c1cccc([CH]CS)c1 + hydrogen atom, [H] | 88.4
- S-H: CC(=O)c1cccc(CC[S])c1 + hydrogen atom, [H] | 87.7
- C-C: methyl radical, [CH3] + O=[C]c1cccc(CCS)c1 | 85.1
- C-S: [CH2]Cc1cccc(C(C)=O)c1 + sulfanyl radical, [SH] | 75.7
- C-C: [CH2]c1cccc(C(C)=O)c1 + [CH2]S | 72.3

### CC(=O)c1cccc(CC[N+](=O)[O-])c1

- C-H: CC(=O)c1c[c]cc(CC[N+](=O)[O-])c1 + hydrogen atom, [H] | 112.9
- C-H: CC(=O)c1cc[c]c(CC[N+](=O)[O-])c1 + hydrogen atom, [H] | 112.7
- C-H: CC(=O)c1[c]ccc(CC[N+](=O)[O-])c1 + hydrogen atom, [H] | 112.2
- C-H: CC(=O)c1[c]c(CC[N+](=O)[O-])ccc1 + hydrogen atom, [H] | 112.2
- C-C: CC(=O)c1c[c]ccc1 + [CH2]C[N+](=O)[O-] | 104.5
- C-C: acetyl radical, C[C]=O + O=[N+]([O-])CCc1c[c]ccc1 | 98.1
- C-H: CC(=O)c1cccc(C[CH][N+](=O)[O-])c1 + hydrogen atom, [H] | 97.2
- C-H: [CH2]C(=O)c1cccc(CC[N+](=O)[O-])c1 + hydrogen atom, [H] | 96.6
- C-H: CC(=O)c1cccc([CH]C[N+](=O)[O-])c1 + hydrogen atom, [H] | 90.0
- C-C: methyl radical, [CH3] + O=[C]c1cccc(CC[N+](=O)[O-])c1 | 85.4
- C-C: [CH2]c1cccc(C(C)=O)c1 + [CH2][N+](=O)[O-] | 79.1
- C-N: [CH2]Cc1cccc(C(C)=O)c1 + O=[N+][O-] | 62.5

### CC(C)(C)CCc1cccc(C(=O)O)c1

- C-H: CC(C)(C)CCc1cc[c]c(C(=O)O)c1 + hydrogen atom, [H] | 114.1
- C-H: CC(C)(C)CCc1[c]c(C(=O)O)ccc1 + hydrogen atom, [H] | 113.7
- C-H: CC(C)(C)CCc1c[c]cc(C(=O)O)c1 + hydrogen atom, [H] | 112.8
- C-H: CC(C)(C)CCc1[c]ccc(C(=O)O)c1 + hydrogen atom, [H] | 112.6
- C-O: CC(C)(C)CCc1cccc([C]=O)c1 + hydroxyl radical, [OH] | 109.4
- O-H: CC(C)(C)CCc1cccc(C([O])=O)c1 + hydrogen atom, [H] | 109.2
- C-C: CC(C)(C)CCc1c[c]ccc1 + O=[C]O | 106.9
- C-C: [CH2]CC(C)(C)C + O=C(O)c1c[c]ccc1 | 103.0
- C-H: [CH2]C(C)(C)CCc1cccc(C(=O)O)c1 + hydrogen atom, [H] | 102.0
- C-H: CC(C)(C)[CH]Cc1cccc(C(=O)O)c1 + hydrogen atom, [H] | 99.7
- C-H: CC(C)(C)C[CH]c1cccc(C(=O)O)c1 + hydrogen atom, [H] | 87.8
- C-C: tert-butyl radical, C[C](C)C + [CH2]Cc1cccc(C(=O)O)c1 | 86.7
- C-C: methyl radical, [CH3] + C[C](C)CCc1cccc(C(=O)O)c1 | 86.3
- C-C: [CH2]C(C)(C)C + [CH2]c1cccc(C(=O)O)c1 | 77.7

### CC(C)(C)CCc1cccc(C(C)(C)C)c1

- C-H: CC(C)(C)CCc1[c]ccc(C(C)(C)C)c1 + hydrogen atom, [H] | 112.8
- C-H: CC(C)(C)CCc1c[c]cc(C(C)(C)C)c1 + hydrogen atom, [H] | 112.1
- C-H: CC(C)(C)CCc1cc[c]c(C(C)(C)C)c1 + hydrogen atom, [H] | 111.5
- C-H: CC(C)(C)CCc1[c]c(C(C)(C)C)ccc1 + hydrogen atom, [H] | 111.1
- C-H: [CH2]C(C)(C)c1cccc(CCC(C)(C)C)c1 + hydrogen atom, [H] | 102.4
- C-C: [CH2]CC(C)(C)C + CC(C)(C)c1c[c]ccc1 | 102.1
- C-H: [CH2]C(C)(C)CCc1cccc(C(C)(C)C)c1 + hydrogen atom, [H] | 101.9
- C-H: CC(C)(C)[CH]Cc1cccc(C(C)(C)C)c1 + hydrogen atom, [H] | 99.4
- C-C: CC(C)(C)CCc1c[c]ccc1 + tert-butyl radical, C[C](C)C | 98.1
- C-H: CC(C)(C)C[CH]c1cccc(C(C)(C)C)c1 + hydrogen atom, [H] | 87.6
- C-C: tert-butyl radical, C[C](C)C + [CH2]Cc1cccc(C(C)(C)C)c1 | 86.5
- C-C: methyl radical, [CH3] + C[C](C)CCc1cccc(C(C)(C)C)c1 | 85.8
- C-C: [CH2]C(C)(C)C + [CH2]c1cccc(C(C)(C)C)c1 | 77.1
- C-C: C[C](C)c1cccc(CCC(C)(C)C)c1 + methyl radical, [CH3] | 77.1

### CC(C)(C)CCc1cccc(C(F)(F)F)c1

- C-F: CC(C)(C)CCc1cccc([C](F)F)c1 + fluorine atom, [F] | 119.5
- C-H: CC(C)(C)CCc1cc[c]c(C(F)(F)F)c1 + hydrogen atom, [H] | 114.4
- C-H: CC(C)(C)CCc1[c]c(C(F)(F)F)ccc1 + hydrogen atom, [H] | 113.9
- C-H: CC(C)(C)CCc1c[c]cc(C(F)(F)F)c1 + hydrogen atom, [H] | 113.1
- C-H: CC(C)(C)CCc1[c]ccc(C(F)(F)F)c1 + hydrogen atom, [H] | 112.9
- C-C: CC(C)(C)CCc1c[c]ccc1 + F[C](F)F | 110.7
- C-C: [CH2]CC(C)(C)C + FC(F)(F)c1c[c]ccc1 | 103.3
- C-H: [CH2]C(C)(C)CCc1cccc(C(F)(F)F)c1 + hydrogen atom, [H] | 102.0
- C-H: CC(C)(C)[CH]Cc1cccc(C(F)(F)F)c1 + hydrogen atom, [H] | 99.7
- C-H: CC(C)(C)C[CH]c1cccc(C(F)(F)F)c1 + hydrogen atom, [H] | 87.6
- C-C: tert-butyl radical, C[C](C)C + [CH2]Cc1cccc(C(F)(F)F)c1 | 86.7
- C-C: methyl radical, [CH3] + C[C](C)CCc1cccc(C(F)(F)F)c1 | 86.3
- C-C: [CH2]C(C)(C)C + [CH2]c1cccc(C(F)(F)F)c1 | 77.6